# Bond dissociation enthalpy by substituent, calculated (isolated molecules, 298.15 K, from a machine-learned potential, ±2 kJ/mol)

substituent: molecule, product, bond dissociation enthalpy (kJ/mol)
- methoxy: CC#CNC(=O)NOC, CC#CN[C]=O + CO[NH], 321.9
- 4-pyridyl: CC#CNC(=O)Nc1ccncc1, CC#CN[C]=O + [NH]c1ccncc1, 377.9
- nitro: CC#CNC(=O)N[N+](=O)[O-], CC#CN[C]=O + [NH][N+](=O)[O-], 390.0
- propargyl: C#CCNC(=O)NC#CC, C#CC[NH] + CC#CN[C]=O, 414.6
- cyclobutyl: CC#CNC(=O)NC1CCC1, CC#CN[C]=O + [NH]C1CCC1, 415.3
- H: CC#CNC(N)=O, CC#CN[C]=O + [NH2], 425.4

- hydroxymethyl: COC(=O)c1cccc(S(=O)(=O)NCCO)c1, COC(=O)c1c[c]cc(S(=O)(=O)NCCO)c1 + [H], 474.6
- amino: COC(=O)c1cccc(S(=O)(=O)NCN)c1, COC(=O)c1c[c]cc(S(=O)(=O)NCN)c1 + [H], 474.8
- methoxy: COCNS(=O)(=O)c1cccc(C(=O)OC)c1, COCNS(=O)(=O)c1c[c]cc(C(=O)OC)c1 + [H], 474.8
- methylthio: COC(=O)c1cccc(S(=O)(=O)NCSC)c1, COC(=O)c1c[c]cc(S(=O)(=O)NCSC)c1 + [H], 474.9
- formyl: COC(=O)c1cccc(S(=O)(=O)NCC=O)c1, COC(=O)c1c[c]cc(S(=O)(=O)NCC=O)c1 + [H], 475.0
- carbamoyl: COC(=O)c1cccc(S(=O)(=O)NCC(N)=O)c1, COC(=O)c1c[c]cc(S(=O)(=O)NCC(N)=O)c1 + [H], 475.0
- hydroxy: COC(=O)c1cccc(S(=O)(=O)NCO)c1, COC(=O)c1c[c]cc(S(=O)(=O)NCO)c1 + [H], 475.4
- bromo: COC(=O)c1cccc(S(=O)(=O)NCBr)c1, COC(=O)c1c[c]cc(S(=O)(=O)NCBr)c1 + [H], 475.5